**Computed heats of reaction (isolated molecules, 298.15 K, ±0.03 eV)**

reaction: type, heat of reaction (eV)
Cc1ccc(C2C=CC2)cc1 + Cl ⇌ Cc1ccc(C2CCC2Cl)cc1: addition of hydrogen chloride to the C=C bond, -0.913
O=C(CP(=O)(O)O)OCCl + C ⇌ CCP(=O)(O)O + O=COCCl: exchange of groups with methane, 0.454
CC(C)(CN)CO + ClCl ⇌ CC(C)(CN)C(O)Cl + Cl: chlorination of a saturated carbon, -1.552
COP(=O)(OC)OCC(=O)NCCl + C ⇌ CC(=O)NCCl + COP(=O)(OC)OC: exchange of groups with methane, 0.233